Proton affinities, calculated (isolated molecules, 298.15 K, machine-learned potential, ±0.02 eV)

OCC=C=CCCO:

ion formed	atom	proton affinity (eV)
OCCC=C=CC[OH2+]	O	9.141
OCC=C=CCC[OH2+]	O	9.089

O=S(=O)(O)CC(F)F:

ion formed	atom	proton affinity (eV)
O=S(O)(=[OH+])CC(F)F	O	7.628
O=S(=O)([OH2+])CC(F)F	O	7.011

CC(=O)C1COOO1:

ion formed	atom	proton affinity (eV)
CC(=[OH+])C1COOO1	O	8.279